## Conformers, calculated (isolated molecules, atoms numbered as in the SMILES, hydrogens last, ±0.004 eV)

### CC(=O)Nc1coc(OC(C)=O)n1

conformer  shape                                                                     energy above the lowest (eV)
1          C1-C2-N4-C5 178°; C2-N4-C5-C6 1°; O7-C8-O9-C10 86°; C8-O9-C10-C11 180°    0.000
2          C1-C2-N4-C5 -178°; C2-N4-C5-C6 -2°; O7-C8-O9-C10 102°; C8-O9-C10-C11 -4°  0.131
3          C1-C2-N4-C5 -179°; C2-N4-C5-C6 1°; O7-C8-O9-C10 -116°; C8-O9-C10-C11 10°  0.132
4          C1-C2-N4-C5 0°; C2-N4-C5-C6 1°; O7-C8-O9-C10 -83°; C8-O9-C10-C11 -179°    0.185

### CC(=O)Nc1cocn1

conformer  shape                              energy above the lowest (eV)
1          C1-C2-N4-C5 -179°; C2-N4-C5-C6 0°  0.000
2          C1-C2-N4-C5 0°; C2-N4-C5-C6 0°     0.189
3          C1-C2-N4-C5 0°; C2-N4-C5-C6 180°   0.261

### CC(=O)Nc1nc(C(F)(F)F)co1

conformer  shape                                                   energy above the lowest (eV)
1          C1-C2-N4-C5 -1°; C2-N4-C5-N6 0°; N6-C7-C8-F9 -180°      0.000
2          C1-C2-N4-C5 1°; C2-N4-C5-N6 179°; N6-C7-C8-F9 60°       0.073
3          C1-C2-N4-C5 179°; C2-N4-C5-N6 -180°; N6-C7-C8-F9 -179°  0.104
4          C1-C2-N4-C5 179°; C2-N4-C5-N6 -11°; N6-C7-C8-F9 60°     0.198

### CC(=O)Nc1nc(C(N)=O)co1

conformer  shape                                                                 energy above the lowest (eV)
1          C1-C2-N4-C5 0°; C2-N4-C5-N6 1°; N6-C7-C8-N9 0°; C7-C8-N9-H17 -180°    0.000
2          C1-C2-N4-C5 0°; C2-N4-C5-N6 -180°; N6-C7-C8-N9 0°; C7-C8-N9-H17 180°  0.051
3          C1-C2-N4-C5 179°; C2-N4-C5-N6 180°; N6-C7-C8-N9 1°; C7-C8-N9-H17 -1°  0.111
4          C1-C2-N4-C5 178°; C2-N4-C5-N6 0°; N6-C7-C8-N9 0°; C7-C8-N9-H17 179°   0.129
5          C1-C2-N4-C5 0°; C2-N4-C5-N6 -5°; N6-C7-C8-N9 -159°; C7-C8-N9-H17 27°  0.246

### CC(=O)Nc1nc(CN)co1

conformer  shape                                                                   energy above the lowest (eV)
1          C1-C2-N4-C5 -2°; C2-N4-C5-N6 1°; N6-C7-C8-N9 59°; C7-C8-N9-H18 -57°     0.000
2          C1-C2-N4-C5 0°; C2-N4-C5-N6 1°; N6-C7-C8-N9 -60°; C7-C8-N9-H18 172°     0.036
3          C1-C2-N4-C5 -1°; C2-N4-C5-N6 -179°; N6-C7-C8-N9 59°; C7-C8-N9-H18 59°   0.057
4          C1-C2-N4-C5 -1°; C2-N4-C5-N6 -171°; N6-C7-C8-N9 60°; C7-C8-N9-H18 58°   0.058
5          C1-C2-N4-C5 0°; C2-N4-C5-N6 -178°; N6-C7-C8-N9 61°; C7-C8-N9-H18 -172°  0.091

### CC(=O)Nc1nc(OC(C)=O)co1

conformer  shape                                                                      energy above the lowest (eV)
1          C1-C2-N4-C5 0°; C2-N4-C5-N6 -1°; N6-C7-O8-C9 180°; C7-O8-C9-C10 -179°      0.000
2          C1-C2-N4-C5 1°; C2-N4-C5-N6 179°; N6-C7-O8-C9 -180°; C7-O8-C9-C10 -180°    0.058
3          C1-C2-N4-C5 0°; C2-N4-C5-N6 4°; N6-C7-O8-C9 -75°; C7-O8-C9-C10 174°        0.091
4          C1-C2-N4-C5 -179°; C2-N4-C5-N6 179°; N6-C7-O8-C9 179°; C7-O8-C9-C10 -180°  0.128
5          C1-C2-N4-C5 -177°; C2-N4-C5-N6 7°; N6-C7-O8-C9 179°; C7-O8-C9-C10 -179°    0.193